Calculated enthalpies of isomers (gas phase, 298.15 K, machine-learned potential, ±0.009 eV)

**C8H12O3**

isomer: relative enthalpy (eV)
O=C(O)/C=C\OCC1CCC1: 0.184
O=C(O)/C=C/OCC1CCC1: 0.000

**C6H10O3S**

C=C(/C=C\CO)S(C)(=O)=O: 0.022
C=C(/C=C/CO)S(C)(=O)=O: 0.000

**C11H16F6**

CC(C)[C@@H]1C[C@H](C(F)(F)F)CC[C@H]1C(F)(F)F: 0.000
CC(C)[C@@H]1C[C@H](C(F)(F)F)CC[C@@H]1C(F)(F)F: 0.095
CC(C)[C@@H]1C[C@@H](C(F)(F)F)CC[C@H]1C(F)(F)F: 0.068
CC(C)[C@@H]1C[C@@H](C(F)(F)F)CC[C@@H]1C(F)(F)F: 0.167